## Enthalpies of homolysis (computed, gas phase, 298.15 K, machine-learned potential, ±0.6 kcal/mol)

### COc1ccc(CCc2ccncc2)cc1

bond  radicals formed                    enthalpy of homolysis (kcal/mol)
C-O   [CH3] + [O]c1ccc(CCc2ccncc2)cc1    64.2
C-O   C[O] + [c]1ccc(CCc2ccncc2)cc1      101.9
C-C   COc1cc[c]cc1 + [CH2]Cc1ccncc1      105.1
C-C   [CH2]c1ccc(OC)cc1 + [CH2]c1ccncc1  67.0
C-C   [CH2]Cc1ccc(OC)cc1 + [c]1ccncc1    104.3
C-H   [CH2]Oc1ccc(CCc2ccncc2)cc1 + [H]   97.6
C-H   COc1[c]cc(CCc2ccncc2)cc1 + [H]     112.6
C-H   COc1c[c]c(CCc2ccncc2)cc1 + [H]     112.3
C-H   COc1ccc([CH]Cc2ccncc2)cc1 + [H]    88.8
C-H   COc1ccc(C[CH]c2ccncc2)cc1 + [H]    89.7
C-H   COc1ccc(CCc2[c]cncc2)cc1 + [H]     112.9
C-H   COc1ccc(CCc2c[c]ncc2)cc1 + [H]     107.2

### C#Cc1ccc2cc(OC)oc2c1

bond  radicals formed                 enthalpy of homolysis (kcal/mol)
C-C   [C]#C + COc1cc2cc[c]cc2o1       140.4
C-O   C#Cc1ccc2c[c]oc2c1 + C[O]       111.0
C-O   C#Cc1ccc2cc([O])oc2c1 + [CH3]   46.3
C-H   [C]#Cc1ccc2cc(OC)oc2c1 + [H]    127.9
C-H   C#Cc1[c]cc2cc(OC)oc2c1 + [H]    114.3
C-H   C#Cc1c[c]c2cc(OC)oc2c1 + [H]    113.7
C-H   C#Cc1ccc2[c]c(OC)oc2c1 + [H]    121.1
C-H   C#Cc1ccc2cc(O[CH2])oc2c1 + [H]  99.6
C-H   C#Cc1[c]c2oc(OC)cc2cc1 + [H]    116.4

### CN(C)c1c[nH]c2cc(C3CC3)ccc12

bond  radicals formed                         enthalpy of homolysis (kcal/mol)
C-N   [CH3] + C[N]c1c[nH]c2cc(C3CC3)ccc12     64.1
C-N   C[N]C + [c]1c[nH]c2cc(C3CC3)ccc12       99.3
C-C   CN(C)c1c[nH]c2c[c]ccc12 + [CH]1CC1      112.2
C-H   [CH2]N(C)c1c[nH]c2cc(C3CC3)ccc12 + [H]  92.4
C-H   CN(C)c1[c][nH]c2cc(C3CC3)ccc12 + [H]    109.3
N-H   CN(C)C1=C[N]c2cc(C3CC3)ccc21 + [H]      79.6
C-H   CN(C)c1c[nH]c2[c]c(C3CC3)ccc12 + [H]    113.0
C-H   CN(C)c1c[nH]c2cc([C]3CC3)ccc12 + [H]    96.5
C-H   CN(C)c1c[nH]c2cc(C3[CH]C3)ccc12 + [H]   107.9
C-H   CN(C)c1c[nH]c2cc(C3CC3)[c]cc12 + [H]    113.1
C-H   CN(C)c1c[nH]c2cc(C3CC3)c[c]c12 + [H]    112.2

### NCC1CCC(=O)C(c2ccccc2)C1

bond  radicals formed                      enthalpy of homolysis (kcal/mol)
C-N   [NH2] + [CH2]C1CCC(=O)C(c2ccccc2)C1  85.8
C-C   [CH2]N + O=C1CC[CH]CC1c1ccccc1       81.8
C-C   NCC1C[CH]C(=O)CC1 + [c]1ccccc1       92.8
N-H   [NH]CC1CCC(=O)C(c2ccccc2)C1 + [H]    99.2
C-H   N[CH]C1CCC(=O)C(c2ccccc2)C1 + [H]    92.3
C-H   NC[C]1CCC(=O)C(c2ccccc2)C1 + [H]     98.2
C-H   NCC1[CH]CC(=O)C(c2ccccc2)C1 + [H]    98.8
C-H   NCC1C[CH]C(=O)C(c2ccccc2)C1 + [H]    91.9
C-H   NCC1CCC(=O)[C](c2ccccc2)C1 + [H]     83.5
C-H   NCC1CCC(=O)C(c2[c]cccc2)C1 + [H]     112.2
C-H   NCC1CCC(=O)C(c2c[c]ccc2)C1 + [H]     112.5
C-H   NCC1CCC(=O)C(c2cc[c]cc2)C1 + [H]     112.8
C-H   NCC1[CH]C(c2ccccc2)C(=O)CC1 + [H]    98.5

### CSC1CCCC(F)C1

bond  radicals formed          enthalpy of homolysis (kcal/mol)
C-S   [CH3] + FC1CCCC([S])C1   73.7
C-S   C[S] + FC1C[CH]CCC1      72.3
C-F   CSC1C[CH]CCC1 + [F]      115.2
C-H   [CH2]SC1CCCC(F)C1 + [H]  93.4
C-H   CS[C]1CCCC(F)C1 + [H]    92.4
C-H   CSC1[CH]CCC(F)C1 + [H]   99.7
C-H   CSC1C[CH]CC(F)C1 + [H]   99.3
C-H   CSC1CC[CH]C(F)C1 + [H]   100.2
C-H   CSC1CCC[C](F)C1 + [H]    98.5
C-H   CSC1[CH]C(F)CCC1 + [H]   100.8

### CCN1c2ccccc2CCC1C

bond  radicals formed               enthalpy of homolysis (kcal/mol)
C-C   [CH3] + [CH2]N1c2ccccc2CCC1C  79.1
C-N   [CH2]C + CC1CCc2ccccc2[N]1    67.7
C-C   CCN1[CH]CCc2ccccc21 + [CH3]   78.2
C-H   [CH2]CN1c2ccccc2CCC1C + [H]   101.5
C-H   C[CH]N1c2ccccc2CCC1C + [H]    91.2
C-H   CCN1c2[c]cccc2CCC1C + [H]     111.0
C-H   CCN1c2c[c]ccc2CCC1C + [H]     112.2
C-H   CCN1c2cc[c]cc2CCC1C + [H]     113.6
C-H   CCN1c2ccc[c]c2CCC1C + [H]     111.9
C-H   CCN1c2ccccc2[CH]CC1C + [H]    84.3
C-H   CCN1c2ccccc2C[CH]C1C + [H]    98.9
C-H   CCN1[C](C)CCc2ccccc21 + [H]   89.4
C-H   [CH2]C1CCc2ccccc2N1CC + [H]   101.8

### O=C(CBr)NCBr

bond  radicals formed         enthalpy of homolysis (kcal/mol)
C-C   O=[C]NCBr + [CH2]Br     87.5
C-Br  [CH2]C(=O)NCBr + [Br]   65.4
C-N   O=[C]CBr + [NH]CBr      96.7
C-N   [NH]C(=O)CBr + [CH2]Br  97.6
C-Br  [CH2]NC(=O)CBr + [Br]   63.8
C-H   O=C([CH]Br)NCBr + [H]   93.8
N-H   O=C(CBr)[N]CBr + [H]    111.3
C-H   O=C(CBr)N[CH]Br + [H]   95.8

### N#Cc1cc2ccc(F)cc2o1

bond  radicals formed              enthalpy of homolysis (kcal/mol)
C-C   [C]#N + Fc1ccc2c[c]oc2c1     137.6
C-F   N#Cc1cc2cc[c]cc2o1 + [F]     126.0
C-H   N#Cc1[c]c2ccc(F)cc2o1 + [H]  121.3
C-H   N#Cc1cc2[c]cc(F)cc2o1 + [H]  114.3
C-H   N#Cc1cc2c[c]c(F)cc2o1 + [H]  116.0
C-H   N#Cc1cc2ccc(F)[c]c2o1 + [H]  118.4